Computed bonds broken and formed (isolated molecules, 298.15 K, bond dissociation enthalpies in kJ/mol, machine-learned potential, ±2 kJ/mol)

C=CCC(C)C(=O)O + Cl -> C=CCCl + CCC(=O)O
Broken: C-C in C=CCC(C)C(=O)O 281.9, Cl-H in Cl 431.1
Formed: C-Cl in C=CCCl 290.4, C-H in CCC(=O)O 391.6
ΔH = 713.0 - 682.0 = 31.0 kJ/mol